## Computed heats of reaction (gas phase, 298.15 K, ±3 kJ/mol)

reaction	type	heat of reaction (kJ/mol)	Gibbs energy of reaction (kJ/mol)
C=CC1CCN(N(C)C)C(=O)C1 + BrBr ⇌ CN(C)N1CCC(C(Br)CBr)CC1=O	addition of bromine to the C=C bond	-123	-75
C=CC1CCN(N(C)C)C(=O)C1 + Br ⇌ CN(C)N1CCC(CCBr)CC1=O	addition of hydrogen bromide to the C=C bond	-71	-26
C=CC1CCN(N)C(=O)C1 + C ⇌ C=C + CC1CCN(N)C(=O)C1	exchange of groups with methane	18	13
C=CC1CCN(N)C(=O)C1 + [H][H] ⇌ CCC1CCN(N)C(=O)C1	hydrogenation of the C=C bond	-127	-93